Conformers (computed, gas phase, atoms numbered as in the SMILES, hydrogens last, from a machine-learned potential, ±0.4 kJ/mol)

O=C(NCBr)c1cccc(C(F)(F)F)c1

conformer: shape | energy above the lowest (kJ/mol)
1: O1-C2-N3-C4 -11°; C2-N3-C4-Br5 -91°; O1-C2-C6-C7 -23°; C9-C10-C11-F12 76° | 0.0
2: O1-C2-N3-C4 8°; C2-N3-C4-Br5 86°; O1-C2-C6-C7 158°; C9-C10-C11-F12 -5° | 0.3
3: O1-C2-N3-C4 11°; C2-N3-C4-Br5 92°; O1-C2-C6-C7 -153°; C9-C10-C11-F12 -161° | 1.2
4: O1-C2-N3-C4 11°; C2-N3-C4-Br5 92°; O1-C2-C6-C7 -153°; C9-C10-C11-F12 13° | 1.3
5: O1-C2-N3-C4 -148°; C2-N3-C4-Br5 71°; O1-C2-C6-C7 42°; C9-C10-C11-F12 -114° | 12.8

O=C(NCC(F)(F)F)c1cccc(Br)c1

1: O1-C2-N3-C4 3°; C2-N3-C4-C5 112°; N3-C4-C5-F6 60°; O1-C2-C9-C10 24° | 0.0
2: O1-C2-N3-C4 -3°; C2-N3-C4-C5 -112°; N3-C4-C5-F6 61°; O1-C2-C9-C10 155° | 0.3
3: O1-C2-N3-C4 150°; C2-N3-C4-C5 -82°; N3-C4-C5-F6 -179°; O1-C2-C9-C10 -44° | 17.4
4: O1-C2-N3-C4 154°; C2-N3-C4-C5 136°; N3-C4-C5-F6 -63°; O1-C2-C9-C10 -43° | 18.3

O=C(NCC(F)(F)F)c1cccc(C(F)(F)F)c1

1: O1-C2-N3-C4 5°; C2-N3-C4-C5 101°; N3-C4-C5-F6 59°; O1-C2-C9-C10 -24°; C12-C13-C14-F15 87° | 0.0
2: O1-C2-N3-C4 3°; C2-N3-C4-C5 111°; N3-C4-C5-F6 60°; O1-C2-C9-C10 23°; C12-C13-C14-F15 151° | 0.2
3: O1-C2-N3-C4 -1°; C2-N3-C4-C5 -116°; N3-C4-C5-F6 -178°; O1-C2-C9-C10 154°; C12-C13-C14-F15 -156° | 1.2
4: O1-C2-N3-C4 3°; C2-N3-C4-C5 114°; N3-C4-C5-F6 58°; O1-C2-C9-C10 -154°; C12-C13-C14-F15 85° | 1.3
5: O1-C2-N3-C4 -6°; C2-N3-C4-C5 -101°; N3-C4-C5-F6 60°; O1-C2-C9-C10 -156°; C12-C13-C14-F15 -146° | 1.8

O=C(NCC(F)(F)F)c1cccc(C2CC2)c1

1: O1-C2-N3-C4 -5°; C2-N3-C4-C5 -101°; N3-C4-C5-F6 -60°; O1-C2-C9-C10 -157°; C12-C13-C14-C15 -144° | 0.0
2: O1-C2-N3-C4 2°; C2-N3-C4-C5 115°; N3-C4-C5-F6 -62°; O1-C2-C9-C10 -155°; C12-C13-C14-C15 35° | 0.8
3: O1-C2-N3-C4 5°; C2-N3-C4-C5 102°; N3-C4-C5-F6 179°; O1-C2-C9-C10 156°; C12-C13-C14-C15 -36° | 1.0
4: O1-C2-N3-C4 -6°; C2-N3-C4-C5 -102°; N3-C4-C5-F6 -179°; O1-C2-C9-C10 24°; C12-C13-C14-C15 -35° | 1.8
5: O1-C2-N3-C4 5°; C2-N3-C4-C5 104°; N3-C4-C5-F6 178°; O1-C2-C9-C10 -24°; C12-C13-C14-C15 142° | 2.1

O=C(NCC(F)(F)F)c1cccc(CO)c1

1: O1-C2-N3-C4 3°; C2-N3-C4-C5 104°; N3-C4-C5-F6 -60°; O1-C2-C9-C10 -21°; C12-C13-C14-O15 -136° | 0.0
2: O1-C2-N3-C4 4°; C2-N3-C4-C5 105°; N3-C4-C5-F6 177°; O1-C2-C9-C10 -20°; C12-C13-C14-O15 143° | 0.3
3: O1-C2-N3-C4 5°; C2-N3-C4-C5 103°; N3-C4-C5-F6 59°; O1-C2-C9-C10 157°; C12-C13-C14-O15 45° | 0.7
4: O1-C2-N3-C4 3°; C2-N3-C4-C5 114°; N3-C4-C5-F6 -61°; O1-C2-C9-C10 -155°; C12-C13-C14-O15 2° | 2.6
5: O1-C2-N3-C4 -5°; C2-N3-C4-C5 -103°; N3-C4-C5-F6 61°; O1-C2-C9-C10 -158°; C12-C13-C14-O15 12° | 2.7

O=C(NCC(F)(F)F)c1cccc(S)c1

1: O1-C2-N3-C4 -2°; C2-N3-C4-C5 -114°; N3-C4-C5-F6 61°; O1-C2-C9-C10 155°; C12-C13-S14-H22 -177° | 0.0
2: O1-C2-N3-C4 5°; C2-N3-C4-C5 100°; N3-C4-C5-F6 59°; O1-C2-C9-C10 155°; C12-C13-S14-H22 178° | 0.3
3: O1-C2-N3-C4 -4°; C2-N3-C4-C5 -104°; N3-C4-C5-F6 61°; O1-C2-C9-C10 24°; C12-C13-S14-H22 -8° | 1.8
4: O1-C2-N3-C4 1°; C2-N3-C4-C5 117°; N3-C4-C5-F6 -61°; O1-C2-C9-C10 27°; C12-C13-S14-H22 -178° | 1.9